## Conformers (computed, gas phase, atoms numbered as in the SMILES, hydrogens last, from a machine-learned potential, ±0.4 kJ/mol)

### c1ccc(Oc2nccc(C3CC3)n2)cc1

| conformer | shape | energy above the lowest (kJ/mol) |
| --- | --- | --- |
| 1 | C3-C4-O5-C6 82°; C4-O5-C6-N7 -177°; C9-C10-C11-C12 146° | 0.00 |
| 2 | C3-C4-O5-C6 112°; C4-O5-C6-N7 175°; C9-C10-C11-C12 146° | 0.24 |
| 3 | C3-C4-O5-C6 -103°; C4-O5-C6-N7 4°; C9-C10-C11-C12 -146° | 1.77 |
| 4 | C3-C4-O5-C6 -113°; C4-O5-C6-N7 7°; C9-C10-C11-C12 -146° | 1.87 |
| 5 | C3-C4-O5-C6 -102°; C4-O5-C6-N7 1°; C9-C10-C11-C12 34° | 9.76 |

### O=CC(=O)c1ccc(NC(=O)c2cnon2)c(F)c1

| conformer | shape | energy above the lowest (kJ/mol) |
| --- | --- | --- |
| 1 | O1-C2-C3-O4 -163°; C2-C3-C5-C6 7°; C7-C8-N9-C10 2°; C8-N9-C10-O11 0°; N9-C10-C12-C13 -179° | 0.00 |
| 2 | O1-C2-C3-O4 -171°; C2-C3-C5-C6 -174°; C7-C8-N9-C10 0°; C8-N9-C10-O11 0°; N9-C10-C12-C13 -180° | 0.45 |
| 3 | O1-C2-C3-O4 -162°; C2-C3-C5-C6 9°; C7-C8-N9-C10 126°; C8-N9-C10-O11 1°; N9-C10-C12-C13 -178° | 18.52 |
| 4 | O1-C2-C3-O4 -180°; C2-C3-C5-C6 180°; C7-C8-N9-C10 1°; C8-N9-C10-O11 0°; N9-C10-C12-C13 -1° | 27.65 |